## Computed molecules in contact (isolated molecules, best geometry found, against the relaxed molecules far apart, ±0.004 eV)

pair                                               interaction energy (eV)  closest contact
CC(C)=O (acetone) with Clc1ccccc1 (chlorobenzene)  -0.203                   H···Cl 3.02 Å
CCS(=O)(=O)O with O=c1cc[nH]c(=O)[nH]1 (uracil)    -0.860                   H···O 1.59 Å
Nc1cncs1 with c1cnc[nH]1                           -0.357                   H···N 2.11 Å
O=C[C@@H]1N[C@@H]1Cl with c1ccccc1 (benzene)       -0.241                   H···C 2.57 Å